# Heats of reaction, computed (gas phase, 298.15 K, ±0.03 eV)

reaction	type	ΔH (eV)	Gibbs energy of reaction (eV)
O=Cc1cnncn1 + NO (hydroxylamine) → ON=Cc1cnncn1 + O (water)	oxime formation	-0.694	-0.632
NCCOC(=O)CC(=O)O + C (methane) → CCC(=O)O (propionic acid) + NCCOC=O	exchange of groups with methane	0.340	0.157
Cc1nnc(C(C)C)o1 + C (methane) → CC (ethane) + CCc1nnc(C)o1	exchange of groups with methane	0.182	0.128
C=CCCC(=O)OC=C + O (water) → C=COC(=O)CCCCO	addition of water to the C=C bond	-0.365	0.119
C=Cc1nc2ccc(O)cc2[nH]1 + ClCl (chlorine) → C=Cc1nc2cc(Cl)c(O)cc2[nH]1 + Cl (hydrogen chloride)	chlorination of the aromatic ring	-1.315	-1.281
O=C(C=CC[N+](=O)[O-])C[N+](=O)[O-] + CN (methylamine) → CN=C(C=CC[N+](=O)[O-])C[N+](=O)[O-] + O (water)	imine formation with methylamine	-0.187	-0.146
CSc1cncc(-c2ccccc2)c1 + ClCl (chlorine) → CSc1cnc(Cl)c(-c2ccccc2)c1 + Cl (hydrogen chloride)	chlorination of the aromatic ring	-1.253	-1.229
CCNS(=O)(=O)c1cccc(O)c1 + O[N+](=O)[O-] (nitric acid) → CCNS(=O)(=O)c1cc(O)ccc1[N+](=O)[O-] + O (water)	nitration of the aromatic ring with nitric acid	-1.086	-0.997